## Computed proton affinities (gas phase, 298.15 K, ±0.5 kcal/mol)

### CCCc1cccc(C(N)=O)c1

ion formed	atom	proton affinity (kcal/mol)
CCCc1cccc(C(N)=[OH+])c1	O	215.4

### CCCc1cccc(CN)c1

ion formed	atom	proton affinity (kcal/mol)
CCCc1cccc(C[NH3+])c1	N	222.7